## Computed conformers (gas phase, atoms numbered as in the SMILES, hydrogens last, ±0.004 eV)

### C#CCCCC[N+](=O)[O-]

conformer: shape | relative energy (eV)
- 1: C2-C3-C4-C5 53°; C3-C4-C5-C6 56°; C4-C5-C6-N7 58°; C5-C6-N7-O8 -105° | 0.000
- 2: C2-C3-C4-C5 62°; C3-C4-C5-C6 -178°; C4-C5-C6-N7 -60°; C5-C6-N7-O8 -59° | 0.016
- 3: C2-C3-C4-C5 -62°; C3-C4-C5-C6 -178°; C4-C5-C6-N7 -61°; C5-C6-N7-O8 -64° | 0.042
- 4: C2-C3-C4-C5 -63°; C3-C4-C5-C6 179°; C4-C5-C6-N7 178°; C5-C6-N7-O8 -85° | 0.057
- 5: C2-C3-C4-C5 180°; C3-C4-C5-C6 -180°; C4-C5-C6-N7 -180°; C5-C6-N7-O8 -88° | 0.068

### C1CN[C@H]2CSC[C@H]3CCN[C@]32C1

- 1: C5 on C4 equatorial; N11 on C12 axial; C8 on C12 equatorial; N3 on C4 equatorial; C9 on C8 equatorial; N11 on C12 axial; C13 on C12 equatorial | 0.000
- 2: C5 on C4 equatorial; N11 on C12 axial; C8 on C12 equatorial; N3 on C4 equatorial; C9 on C8 equatorial; N11 on C12 axial; C13 on C12 equatorial | 0.051
- 3: differs in other angles | 0.092
- 4: differs in other angles | 0.305

### C1CN[C@H]2CSC[C@H]3CCN[C@@]32C1

- 1: C5 on C4 axial; N11 on C12 axial; C8 on C12 equatorial; N3 on C4 equatorial; C9 on C8 equatorial; N11 on C12 equatorial; C13 on C12 axial | 0.000
- 2: C5 on C4 axial; N11 on C12 axial; C8 on C12 equatorial; N3 on C4 equatorial; C9 on C8 equatorial; N11 on C12 equatorial; C13 on C12 axial | 0.030
- 3: differs in other angles | 0.210
- 4: differs in other angles | 0.249
- 5: differs in other angles | 0.313

### C1CN[C@H]2CSC[C@@H]3CCN[C@]32C1

- 1: differs in other angles | 0.000
- 2: differs in other angles | 0.061
- 3: differs in other angles | 0.205